## Conformers (computed, isolated molecules, atoms numbered as in the SMILES, hydrogens last, ±0.1 kcal/mol)

### C[S@@](=O)/C=C/[C@H]1C[C@H]1CN

conformer  shape                                                                        relative energy (kcal/mol)
1          C1-S2-C4-C5 -118°; C4-C5-C6-C7 148°; C7-C8-C9-N10 148°; C8-C9-N10-H22 -59°   0.00
2          C1-S2-C4-C5 -117°; C4-C5-C6-C7 8°; C7-C8-C9-N10 152°; C8-C9-N10-H22 176°     0.48
3          C1-S2-C4-C5 130°; C4-C5-C6-C7 155°; C7-C8-C9-N10 151°; C8-C9-N10-H22 -64°    0.81
4          C1-S2-C4-C5 -119°; C4-C5-C6-C7 20°; C7-C8-C9-N10 -85°; C8-C9-N10-H22 -180°   1.64
5          C1-S2-C4-C5 -118°; C4-C5-C6-C7 -152°; C7-C8-C9-N10 155°; C8-C9-N10-H22 177°  2.62

### C[S@@](=O)/C=C\[C@@H]1C[C@@H]1CN

conformer  shape                                                                                                         relative energy (kcal/mol)
1          C1-S2-C4-C5 179°; C4-C5-C6-C7 -179°; C7-C8-C9-N10 -153°; C8-C9-N10-H22 44°; hydrogen bond N10-H···O3 2.25 Å   0.00
2          C1-S2-C4-C5 -172°; C4-C5-C6-C7 -178°; C7-C8-C9-N10 -154°; C8-C9-N10-H22 43°; hydrogen bond N10-H···O3 2.26 Å  0.05

### C[S@@](=O)/C=C/[C@@H]1C[C@@H]1F

conformer  shape                                relative energy (kcal/mol)
1          C1-S2-C4-C5 122°; C4-C5-C6-C7 -142°  0.00
2          C1-S2-C4-C5 -118°; C4-C5-C6-C7 93°   0.62
3          C1-S2-C4-C5 120°; C4-C5-C6-C7 10°    2.46

### C[S@@](=O)/C=C/[C@@H]1C[C@H]1N

conformer  shape                                                    relative energy (kcal/mol)
1          C1-S2-C4-C5 -118°; C4-C5-C6-C7 -145°; C7-C8-N9-H19 157°  0.00
2          C1-S2-C4-C5 -118°; C4-C5-C6-C7 75°; C7-C8-N9-H19 156°    2.00
3          C1-S2-C4-C5 124°; C4-C5-C6-C7 14°; C7-C8-N9-H19 -80°     2.33
4          C1-S2-C4-C5 120°; C4-C5-C6-C7 -75°; C7-C8-N9-H19 -83°    4.71

### C[S@@](=O)/C=C\[C@@H]1C[C@@H]1N

conformer  shape                                                                                 relative energy (kcal/mol)
1          C1-S2-C4-C5 120°; C4-C5-C6-C7 -140°; C7-C8-N9-H19 -157°                               0.00
2          C1-S2-C4-C5 -124°; C4-C5-C6-C7 -142°; C7-C8-N9-H19 81°                                0.47
3          C1-S2-C4-C5 170°; C4-C5-C6-C7 156°; C7-C8-N9-H19 94°; hydrogen bond N9-H···O3 2.20 Å  0.58

### C[S@@](=O)/C=C\[C@@H]1C[C@H]1N

conformer  shape                                                   relative energy (kcal/mol)
1          C1-S2-C4-C5 118°; C4-C5-C6-C7 -144°; C7-C8-N9-H19 156°  0.00
2          C1-S2-C4-C5 -170°; C4-C5-C6-C7 173°; C7-C8-N9-H19 142°  1.02
3          C1-S2-C4-C5 -124°; C4-C5-C6-C7 -149°; C7-C8-N9-H19 24°  1.61
4          C1-S2-C4-C5 134°; C4-C5-C6-C7 120°; C7-C8-N9-H19 157°   1.69